Proton affinities (calculated, gas phase, 298.15 K, ±0.5 kcal/mol)

COC(=O)C(C)O

ion formed,atom,proton affinity (kcal/mol)
COC(=[OH+])C(C)O,O,201.0
C[OH+]C(=O)C(C)O,O,182.2

CSCN(C=O)Cc1ccc(C(F)(F)F)cc1

ion formed,atom,proton affinity (kcal/mol)
CSCN(C=[OH+])Cc1ccc(C(F)(F)F)cc1,O,209.6
C[SH+]CN(C=O)Cc1ccc(C(F)(F)F)cc1,S,201.7

CC(C)(C)c1ccc2ccc(Cl)nc2c1

ion formed,atom,proton affinity (kcal/mol)
CC(C)(C)c1ccc2ccc(Cl)[nH+]c2c1,N,225.9

C#CC(N)C(=O)NCC

ion formed,atom,proton affinity (kcal/mol)
C#CC([NH3+])C(=O)NCC,N,221.8
C#CC(N)C(=[OH+])NCC,O,221.6